# Calculated binding of pairs of molecules (isolated molecules, best geometry found, against the relaxed molecules far apart, ±0.1 kcal/mol)

pair                 energy gained on contact (kcal/mol)  closest contact
C1=COCC1 with C1CO1  4.6                                  O···H 2.56 Å

18
C1=COCC1 and C1CO1, energy gained on contact 4.6 kcal/mol
C 0.5272 -0.0349 2.0041
C -0.2145 1.0000 1.6159
O -1.2239 0.6932 0.7476
C -1.3020 -0.7551 0.7268
C 0.0238 -1.2700 1.2989
H 1.3761 0.0182 2.6635
H -0.1304 2.0454 1.8643
H -1.4792 -1.0603 -0.2988
H -2.1443 -1.0397 1.3584
H 0.7062 -1.5821 0.5068
H -0.1314 -2.1144 1.9678
C -0.0850 0.7042 -2.3725
C 1.2381 0.5754 -1.7688
O 0.4172 -0.5768 -1.9775
H -0.8988 1.0755 -1.7643
H -0.1667 0.8441 -3.4420
H 2.1162 0.6240 -2.3989
H 1.3713 0.8531 -0.7313